Reaction energies (calculated, isolated molecules, 298.15 K, ±3 kJ/mol)

reaction                                                                            type                                                 ΔH (kJ/mol)  Gibbs energy of reaction (kJ/mol)
C=C(O)CNC(C)=O + Cl -> CC(=O)NCC(O)CCl                                              addition of hydrogen chloride to the C=C bond        -45.6        -0.3
C=C(O)CNC(C)=O + C -> C=C(C)O + CNC(C)=O                                            exchange of groups with methane                      26.9         11.7
C=C(O)CNC(C)=O + ClCl -> C=C(O)C(Cl)NC(C)=O + Cl                                    chlorination of a saturated carbon                   -109.8       -106.8
C=C(O)CNC(C)=O + Br -> CC(=O)NCC(O)CBr                                              addition of hydrogen bromide to the C=C bond         -55.3        -9.6
O=CC1CNC(F)C1 + O -> OC(O)C1CNC(F)C1                                                hydration of the carbonyl group                      -39.8        11.5
O=CC1CNC(F)C1 + CN -> CN=CC1CNC(F)C1 + O                                            imine formation with methylamine                     -19.9        -14.3
O=CC1CNC(F)C1 + [H][H] -> OCC1CNC(F)C1                                              hydrogenation of the C=O bond                        -74.0        -34.9
O=CC1CNC(F)C1 + ClCl -> O=CC1CNC(F)(Cl)C1 + Cl                                      chlorination of a saturated carbon                   -123.1       -120.6
C=C=CCCc1ccccc1 + Cl -> C=CC(Cl)CCc1ccccc1                                          addition of hydrogen chloride to the C=C bond        -110.3       -62.3
C=C=CCCc1ccccc1 + O[N+](=O)[O-] -> C=C=CCCc1cccc([N+](=O)[O-])c1 + O                nitration of the aromatic ring with nitric acid      -129.6       -121.5
C=C=CCCc1ccccc1 + Br -> BrCC=CCCc1ccccc1                                            addition of hydrogen bromide to the C=C bond         -116.4       -68.5
C=C=CCCc1ccccc1 + C=CC=C -> C=C1CC=CCC1CCc1ccccc1                                   Diels-Alder reaction with 1,3-butadiene              -215.9       -149.0
OCC(CO)c1cccs1 + O[N+](=O)[O-] -> O=[N+]([O-])c1csc(C(CO)CO)c1 + O                  nitration of the aromatic ring with nitric acid      -120.3       -112.8
OCC(CO)c1cccs1 + ClCl -> OCC(c1cccs1)C(O)Cl + Cl                                    chlorination of a saturated carbon                   -144.6       -139.9
OCC(CO)c1cccs1 -> C=C(CO)c1cccs1 + O                                                loss of water                                        26.7         -20.4
OCC(CO)c1cccs1 + ClCl -> OCC(CO)c1ccc(Cl)s1 + Cl                                    chlorination of the aromatic ring                    -108.2       -103.9
C=CCC(=O)NCSC + Cl -> CSCNC(=O)CC(C)Cl                                              addition of hydrogen chloride to the C=C bond        -77.3        -30.1
C=CCC(=O)NCSC + ClCl -> C=CC(Cl)C(=O)NCSC + Cl                                      chlorination of a saturated carbon                   -117.1       -111.9
C=CCC(=O)NCSC + C=CC=C -> CSCNC(=O)CC1CC=CCC1                                       Diels-Alder reaction with 1,3-butadiene              -167.0       -102.3
C=CCC(=O)NCSC + O -> C=CCC(=O)O + CSCN                                              hydrolysis of the C(=O)-N bond                       27.0         19.6
CCc1cccc(C(=O)OCC(C)=O)c1 + O -> CCc1cccc(C(=O)OCC(C)(O)O)c1                        hydration of the carbonyl group                      -29.2        22.7
CCc1cccc(C(=O)OCC(C)=O)c1 + ClCl -> CC(=O)COC(=O)c1cccc(C(C)Cl)c1 + Cl              chlorination of a saturated carbon                   -125.1       -121.5
CCc1cccc(C(=O)OCC(C)=O)c1 + O -> CC(=O)CO + CCc1cccc(C(=O)O)c1                      hydrolysis of the C(=O)-O bond                       2.8          -7.2
CCc1cccc(C(=O)OCC(C)=O)c1 + C -> CC(=O)COC=O + CCc1cccc(C)c1                        exchange of groups with methane                      44.5         28.6
CC#CC#CCC(=O)O + CO -> CC#CC#CCC(=O)OC + O                                          esterification with methanol                         -21.1        -15.5
CC#CC#CCC(=O)O + ClCl -> CC#CC#CC(Cl)C(=O)O + Cl                                    chlorination of a saturated carbon                   -90.3        -88.3
CC#CC#CCC(=O)O -> CC#CC#CC + O=C=O                                                  loss of carbon dioxide                               -45.3        -85.0
CC#CC#CCC(=O)O + CN -> CC#CC#CCC(=O)NC + O                                          condensation of the acid with methylamine            -42.6        -39.8
CS(=O)C1C=COC1 + ClCl -> CS(=O)C1(Cl)C=COC1 + Cl                                    chlorination of a saturated carbon                   -121.3       -118.8
CS(=O)C1C=COC1 + [H][H] -> CS(=O)C1CCOC1                                            hydrogenation of the C=C bond                        -101.1       -64.7
CS(=O)C1C=COC1 + Cl -> CS(=O)C1COCC1Cl                                              addition of hydrogen chloride to the C=C bond        -39.1        6.1
CS(=O)C1C=COC1 + Br -> CS(=O)C1COC(Br)C1                                            addition of hydrogen bromide to the C=C bond         -69.1        -24.4
CS(=O)(=O)c1nnccc1NC1CCCCSC1 + ClCl -> CS(=O)(=O)c1nnc(Cl)cc1NC1CCCCSC1 + Cl        chlorination of the aromatic ring                    -116.3       -113.8
CS(=O)(=O)c1nnccc1NC1CCCCSC1 + ClCl -> CS(=O)(=O)c1nncc(Cl)c1NC1CCCCSC1 + Cl        chlorination of the aromatic ring                    -102.7       -98.4
CS(=O)(=O)c1nnccc1NC1CCCCSC1 + OO -> CS(=O)(=O)c1nnccc1NC1CCCCS(=O)C1 + O           oxidation of the sulfur atom with hydrogen peroxide  -207.2       -200.2
CS(=O)(=O)c1nnccc1NC1CCCCSC1 + ClCl -> CS(=O)(=O)c1nnccc1NC1CSCCC(Cl)C1 + Cl        chlorination of a saturated carbon                   -124.9       -121.5
CC(=O)c1cc(C(F)(F)F)[nH]n1 + CN -> CN=C(C)c1cc(C(F)(F)F)[nH]n1 + O                  imine formation with methylamine                     6.1          14.4
CC(=O)c1cc(C(F)(F)F)[nH]n1 + CO -> COC(C)(O)c1cc(C(F)(F)F)[nH]n1                    addition of methanol to the carbonyl group           -29.6        27.0
CC(=O)c1cc(C(F)(F)F)[nH]n1 + C#N -> CC(O)(C#N)c1cc(C(F)(F)F)[nH]n1                  addition of hydrogen cyanide to the carbonyl group   -29.4        19.7
COCN(C)C + ClCl -> COCN(C)CCl + Cl                                                  chlorination of a saturated carbon                   -140.9       -138.9
COCN(C)C + ClCl -> CN(C)COCCl + Cl                                                  chlorination of a saturated carbon                   -136.8       -134.1
Clc1ccc2nc(Cl)[nH]c2c1 + ClCl -> Clc1nc2ccc(Cl)c(Cl)c2[nH]1 + Cl                    chlorination of the aromatic ring                    -115.6       -113.3
Clc1ccc2nc(Cl)[nH]c2c1 + ClCl -> Clc1cc(Cl)c2nc(Cl)[nH]c2c1 + Cl                    chlorination of the aromatic ring                    -113.9       -111.9
Clc1ccc2nc(Cl)[nH]c2c1 + O[N+](=O)[O-] -> O=[N+]([O-])c1cc2nc(Cl)[nH]c2cc1Cl + O    nitration of the aromatic ring with nitric acid      -95.0        -89.4
Clc1ccc2nc(Cl)[nH]c2c1 + O[N+](=O)[O-] -> O=[N+]([O-])c1cc(Cl)cc2[nH]c(Cl)nc12 + O  nitration of the aromatic ring with nitric acid      -98.6        -93.1